Computed forces (eV/Å, ±0.009) and positions (Å), distorted molecules. Atoms in the order of the SMILES, hydrogens last

## CS(=O)(=O)/C=C\OCS(C)(=O)=O

Energy above the relaxed shape: 4.776 eV

atom,Fx (eV/Å),Fy (eV/Å),Fz (eV/Å),x (Å),y (Å),z (Å)
C1,0.327,-5.706,-5.733,-1.757,0.861,-2.219
S2,4.824,2.528,-5.309,-0.381,1.561,-1.727
O3,-0.137,1.909,4.233,-0.641,1.940,-0.424
O4,-0.478,-2.556,3.521,-0.019,2.541,-2.841
C5,-1.593,4.507,-3.279,0.949,0.262,-1.700
C6,2.307,-3.378,4.002,0.852,-0.806,-1.008
O7,-0.127,-1.140,0.578,-0.113,-0.926,-0.033
C8,-2.779,0.450,-5.392,0.186,-1.834,1.171
S9,5.932,6.407,-10.271,0.976,-0.916,2.326
C10,2.880,-4.644,10.452,-0.019,0.564,2.532
O11,0.552,-4.910,8.369,1.011,-1.765,3.350
O12,-4.923,-0.712,3.782,2.314,-0.551,1.499
H13,-0.834,1.160,3.268,-1.494,0.432,-3.405
H14,-2.142,2.098,0.111,-2.582,1.437,-2.337
H15,-0.450,-0.479,0.597,-1.910,-0.034,-1.659
H16,0.110,-0.633,0.171,1.681,0.565,-2.440
H17,-1.972,0.823,-0.248,1.790,-1.488,-0.921
H18,0.183,-0.035,0.160,-0.815,-2.142,1.474
H19,0.566,-0.248,1.001,0.717,-2.645,0.684
H20,-1.211,3.989,-8.092,-0.121,0.936,1.693
H21,1.363,1.042,-0.709,-0.950,0.193,3.086
H22,-2.395,-0.473,-1.211,0.817,1.094,3.205

## CP(C)C=C=C[N+](=O)[O-]

Energy above the relaxed shape: 0.158 eV

atom,Fx (eV/Å),Fy (eV/Å),Fz (eV/Å),x (Å),y (Å),z (Å)
C1,0.023,-0.011,-0.002,1.676,-0.174,-0.551
P2,0.084,-0.025,0.007,0.635,-1.678,-0.482
C3,2.164,-0.879,0.375,0.769,-2.078,1.307
C4,0.004,0.052,0.006,-1.024,-0.913,-0.435
C5,0.006,-0.078,0.021,-1.250,0.334,-0.733
C6,-0.012,0.027,-0.001,-1.414,1.596,-1.034
N7,0.018,-0.050,0.019,-1.361,2.607,0.018
O8,-0.013,0.057,-0.026,-1.607,3.753,-0.334
O9,0.002,-0.008,0.007,-1.074,2.262,1.153
H10,-0.023,0.002,-0.006,2.713,-0.474,-0.398
H11,-0.002,0.001,0.002,1.600,0.285,-1.534
H12,-0.003,0.003,0.004,1.393,0.552,0.211
H13,0.090,-0.038,0.022,0.045,-2.850,1.563
H14,0.089,-0.014,0.030,0.601,-1.202,1.932
H15,-2.416,0.964,-0.453,1.864,-2.515,1.517
H16,-0.011,-0.004,-0.001,-1.857,-1.557,-0.174
H17,0.003,0.002,-0.006,-1.611,2.008,-2.009

## CC[C@H](Cl)CCc1ccc(C#N)cc1

Energy above the relaxed shape: 0.654 eV

atom,Fx (eV/Å),Fy (eV/Å),Fz (eV/Å),x (Å),y (Å),z (Å)
C1,-0.362,1.134,-1.402,1.996,-0.063,-3.230
C2,0.663,2.714,3.100,0.498,-0.115,-3.008
C3,-0.380,-0.185,0.661,0.160,-0.639,-1.612
Cl4,0.211,-0.545,-0.024,0.674,-2.349,-1.492
C5,0.597,0.964,-2.867,-1.346,-0.583,-1.242
C6,-0.196,0.911,2.194,-1.706,-1.096,0.089
C7,-1.928,0.607,-1.576,-0.991,-0.326,1.227
C8,2.485,-2.335,0.976,-1.454,0.983,1.555
C9,-1.313,3.915,0.365,-0.744,1.633,2.537
C10,0.538,-2.515,-0.250,0.383,1.170,3.169
C11,-1.395,-0.824,-1.960,1.079,1.861,4.198
N12,1.425,1.398,2.059,1.638,2.459,4.983
C13,-0.741,-0.003,-0.836,0.803,-0.131,2.833
C14,1.274,-0.038,1.043,0.100,-0.865,1.844
H15,-0.067,0.022,0.224,2.518,0.508,-2.472
H16,-0.088,-0.320,0.634,2.208,0.429,-4.208
H17,0.554,-1.046,0.050,2.393,-1.041,-3.281
H18,0.272,-0.924,-0.420,0.100,0.941,-2.968
H19,-1.095,-1.243,-1.822,-0.025,-0.659,-3.703
H20,-0.347,0.018,-0.565,0.762,-0.150,-0.821
H21,-0.007,-0.712,0.403,-1.618,0.493,-1.395
H22,0.423,0.363,0.677,-1.902,-1.137,-2.047
H23,0.172,-0.674,-0.085,-1.487,-2.137,0.195
H24,-0.015,-0.080,-0.071,-2.780,-0.970,0.248
H25,-1.321,0.683,-0.726,-2.278,1.410,1.092
H26,0.189,-1.501,-0.354,-1.042,2.698,2.810
H27,0.466,-0.234,0.302,1.662,-0.555,3.297
H28,-0.014,0.448,0.272,0.427,-1.866,1.541

## CC(=O)[C@](N)(O)CN

Energy above the relaxed shape: 3.325 eV

atom,Fx (eV/Å),Fy (eV/Å),Fz (eV/Å),x (Å),y (Å),z (Å)
C1,5.008,-1.070,6.581,-1.145,1.226,-1.293
C2,1.184,2.143,-5.003,-1.212,0.277,0.078
O3,-1.464,-0.306,2.129,-2.113,0.418,0.822
C4,0.181,-2.592,-0.404,-0.096,-0.708,0.202
N5,8.946,6.999,-0.908,-0.288,-1.792,-0.900
O6,-1.052,1.290,-0.614,-0.222,-1.303,1.515
C7,-1.876,-4.686,6.740,1.295,0.007,0.018
N8,3.375,6.880,-7.631,1.239,0.922,1.133
H9,-0.699,-0.866,-1.052,-0.394,1.990,-0.897
H10,0.848,-1.475,-2.859,-0.807,0.639,-2.035
H11,-5.162,2.298,-0.806,-2.015,1.646,-1.270
H12,0.204,0.213,-0.413,0.493,-2.415,-0.699
H13,-8.607,-5.536,2.830,-0.959,-2.285,-0.659
H14,1.464,-0.847,-0.289,-1.087,-0.890,1.840
H15,-0.170,0.137,-0.780,2.036,-0.781,0.269
H16,0.553,2.269,-3.705,1.358,0.286,-0.929
H17,-2.456,-1.050,-0.652,2.165,1.529,1.140
H18,-0.276,-3.802,6.836,1.304,0.689,1.993